Conformers, computed (gas phase, atoms numbered as in the SMILES, hydrogens last, from a machine-learned potential, ±0.4 kJ/mol)

CCc1cc(C#N)nc(C(N)=O)n1:

conformer,shape,energy above the lowest (kJ/mol)
1,C1-C2-C3-C4 118°; N8-C9-C10-N11 0°; C9-C10-N11-H20 180°,0.0
2,C1-C2-C3-C4 102°; N8-C9-C10-N11 180°; C9-C10-N11-H20 -180°,3.7

CCc1cc(C(C)C)nc(S)n1:

conformer,shape,energy above the lowest (kJ/mol)
1,C1-C2-C3-C4 -109°; C4-C5-C6-C7 118°; N9-C10-S11-H26 0°,0.0
2,C1-C2-C3-C4 108°; C4-C5-C6-C7 62°; N9-C10-S11-H26 0°,3.4
3,C1-C2-C3-C4 -109°; C4-C5-C6-C7 -57°; N9-C10-S11-H26 180°,3.5
4,C1-C2-C3-C4 -111°; C4-C5-C6-C7 -67°; N9-C10-S11-H26 -179°,3.5

CCc1cc(C)nc(CN)n1:

conformer,shape,energy above the lowest (kJ/mol)
1,C1-C2-C3-C4 110°; N7-C8-C9-N10 -31°; C8-C9-N10-H23 -67°,0.0
2,C1-C2-C3-C4 -105°; N7-C8-C9-N10 163°; C8-C9-N10-H23 -65°,0.1
3,C1-C2-C3-C4 107°; N7-C8-C9-N10 -26°; C8-C9-N10-H23 -66°,1.5